**Geometry and vibrations of C=C[C@H]1NCO[C@@]1(S)O[C@H](C=O)NC(=O)COC(F)(F)F, C10H13F3N2O5S, computed (isolated molecules, Å, at the energy minimum)**

34
C10H13F3N2O5S
S 3.413 0.188 1.645
C 0.686 2.613 2.100
O 1.540 -1.668 1.522
H 0.033 0.306 -2.427
O 1.150 0.315 0.342
H 1.457 2.540 1.349
H 0.756 -2.513 3.224
H -3.053 0.129 -1.428
F -3.580 1.754 -3.167
H -0.245 -2.712 1.743
F -2.510 1.317 -4.984
H 0.258 3.588 2.283
C -2.385 -0.492 -2.024
N -0.323 -0.824 2.643
H 1.339 -0.063 3.612
C 1.652 -0.289 1.528
O 2.190 0.550 -2.814
H 3.715 -0.701 2.597
H -0.922 -0.593 1.855
H -2.881 -1.428 -2.270
O -1.996 0.195 -3.218
C -3.001 0.787 -3.884
H 3.334 0.097 -1.211
F -3.963 -0.077 -4.214
C 0.257 1.558 2.788
C 0.369 -2.035 2.326
H 1.367 -1.489 -0.619
C 0.761 0.154 2.706
C 2.353 0.107 -1.705
O -1.292 -1.499 -0.193
H -0.520 1.687 3.532
C 1.208 -0.438 -0.861
N -0.004 -0.259 -1.591
C -1.164 -0.802 -1.186

Harmonic vibrations (cm^-1): 13, 21, 30, 50, 64, 85, 86, 100, 104, 127, 132, 155, 170, 180, 188, 204, 225, 249, 285, 298, 331, 368, 384, 407, 435, 438, 460, 490, 544, 562, 598, 622, 626, 642, 660, 670, 708, 720, 736, 794, 859, 897, 913, 924, 938, 951, 970, 989, 1004, 1019, 1030, 1035, 1065, 1068, 1073, 1112, 1122, 1161, 1175, 1190, 1204, 1212, 1244, 1259, 1270, 1288, 1316, 1323, 1343, 1349, 1384, 1386, 1403, 1406, 1416, 1466, 1486, 1496, 1526, 1574, 1700, 1746, 1781, 2710, 3007, 3016, 3070, 3079, 3085, 3141, 3156, 3168, 3170, 3257, 3495, 3592
Zero-point energy: 646 kJ/mol
Entropy at 298.15 K (vibrations below 60 cm^-1 counted as 60): 640.0 J/(mol K)
Rotational constants (GHz): 0.501, 0.143, 0.134